Calculated conformers (gas phase, atoms numbered as in the SMILES, hydrogens last, ±0.1 kcal/mol):

**C=Cc1cc(NC(=O)Nc2cnncc2COC#N)nnc1C**

conformer: shape, energy above the lowest (kcal/mol)
1: C1-C2-C3-C4 32°; C4-C5-N6-C7 156°; C5-N6-C7-O8 -164°; N6-C7-N9-C10 -162°; C7-N9-C10-C11 -31°; hydrogen bond N9-H···N20 1.78 Å, 0.00
2: C1-C2-C3-C4 33°; C4-C5-N6-C7 -153°; C5-N6-C7-O8 165°; N6-C7-N9-C10 179°; C7-N9-C10-C11 133°; hydrogen bond N9-H···N20 1.85 Å, 0.49
3: C1-C2-C3-C4 -32°; C4-C5-N6-C7 177°; C5-N6-C7-O8 180°; N6-C7-N9-C10 -180°; C7-N9-C10-C11 1°; hydrogen bond N9-H···N20 1.77 Å, 0.54
4: C1-C2-C3-C4 31°; C4-C5-N6-C7 178°; C5-N6-C7-O8 178°; N6-C7-N9-C10 180°; C7-N9-C10-C11 0°; hydrogen bond N9-H···N20 1.80 Å, 1.00
5: C1-C2-C3-C4 32°; C4-C5-N6-C7 179°; C5-N6-C7-O8 175°; N6-C7-N9-C10 172°; C7-N9-C10-C11 -131°; hydrogen bond N9-H···N20 1.85 Å, 2.05

**C=Cc1cc(NC(=O)c2ccns2)cc(C(C)(C)CC(=C)OC)c1**

1: C1-C2-C3-C4 -4°; C4-C5-N6-C7 5°; C5-N6-C7-O8 -1°; N6-C7-C9-C10 6°; C14-C15-C16-C17 -124°, 0.00
2: C1-C2-C3-C4 -8°; C4-C5-N6-C7 -177°; C5-N6-C7-O8 -3°; N6-C7-C9-C10 160°; C14-C15-C16-C17 176°, 0.37
3: C1-C2-C3-C4 3°; C4-C5-N6-C7 2°; C5-N6-C7-O8 0°; N6-C7-C9-C10 8°; C14-C15-C16-C17 173°, 1.11
4: C1-C2-C3-C4 172°; C4-C5-N6-C7 -1°; C5-N6-C7-O8 1°; N6-C7-C9-C10 -179°; C14-C15-C16-C17 -124°, 1.30
5: C1-C2-C3-C4 1°; C4-C5-N6-C7 1°; C5-N6-C7-O8 -1°; N6-C7-C9-C10 5°; C14-C15-C16-C17 -124°, 1.52

**C=Cc1cc(NC)c(F)c(C#N)c1C**

1: C1-C2-C3-C4 30°; C4-C5-N6-C7 17°, 0.00
2: C1-C2-C3-C4 144°; C4-C5-N6-C7 17°, 1.45
3: C1-C2-C3-C4 -32°; C4-C5-N6-C7 -138°, 3.19
4: C1-C2-C3-C4 31°; C4-C5-N6-C7 -137°, 3.27